Reaction thermochemistry, calculated (isolated molecules, 298.15 K, ±2 kJ/mol)

reaction	type	ΔH (kJ/mol)	Gibbs energy of reaction (kJ/mol)
CC(C)C1=NCCO1 + methane (C) → CC1=NCCO1 + propane (CCC)	exchange of groups with methane	15	7
CC(C)C1=NCCO1 + chlorine (ClCl) → CC(C)(Cl)C1=NCCO1 + hydrogen chloride (Cl)	chlorination of a saturated carbon	-125	-121
CC(C)C1=NCCO1 + hydrogen ([H][H]) → CC(C)C1NCCO1	hydrogenation of the C=N bond	-43	-5
CC(C)C1=NCCO1 + chlorine (ClCl) → CC(C)C1=NC(Cl)CO1 + hydrogen chloride (Cl)	chlorination of a saturated carbon	-130	-126
CC1=NCCO1 + chlorine (ClCl) → CC1=NCC(Cl)O1 + hydrogen chloride (Cl)	chlorination of a saturated carbon	-135	-131
CC1=NCCO1 + hydrogen ([H][H]) → CC1NCCO1	hydrogenation of the C=N bond	-41	-3
CC1=NCCO1 + chlorine (ClCl) → CC1=NC(Cl)CO1 + hydrogen chloride (Cl)	chlorination of a saturated carbon	-130	-127
CCC1=NCCO1 + hydrogen ([H][H]) → CCC1NCCO1	hydrogenation of the C=N bond	-43	-4
CCC1=NCCO1 + chlorine (ClCl) → CCC1=NCC(Cl)O1 + hydrogen chloride (Cl)	chlorination of a saturated carbon	-137	-132
CCC1=NCCO1 + chlorine (ClCl) → CC(Cl)C1=NCCO1 + hydrogen chloride (Cl)	chlorination of a saturated carbon	-116	-112
CCC1=NCCO1 + methane (C) → ethane (CC) + CC1=NCCO1	exchange of groups with methane	8	6